Computed effects of one substituent (gas phase, 298.15 K, machine-learned potential, ±3 kJ/mol)

Bond dissociation enthalpy:

substituent,molecule,product,bond dissociation enthalpy (kJ/mol)
acetyl,CC(=O)c1cccc(CCCc2ccccc2)c1,CC(=O)c1cc[c]c(CCCc2ccccc2)c1 + [H],470
formyl,O=Cc1cccc(CCCc2ccccc2)c1,O=Cc1cc[c]c(CCCc2ccccc2)c1 + [H],470
aminomethyl,NCc1cccc(CCCc2ccccc2)c1,NCc1cc[c]c(CCCc2ccccc2)c1 + [H],470
cyclopropyl,c1ccc(CCCc2cccc(C3CC3)c2)cc1,[c]1ccc(C2CC2)cc1CCCc1ccccc1 + [H],470
vinyl,C=Cc1cccc(CCCc2ccccc2)c1,C=Cc1cc[c]c(CCCc2ccccc2)c1 + [H],471
mercapto,Sc1cccc(CCCc2ccccc2)c1,Sc1cc[c]c(CCCc2ccccc2)c1 + [H],473
fluoro,Fc1cccc(CCCc2ccccc2)c1,Fc1cc[c]c(CCCc2ccccc2)c1 + [H],474
dimethylamino,CN(C)c1cccc(CCCc2ccccc2)c1,CN(C)c1cc[c]c(CCCc2ccccc2)c1 + [H],474

substituent,molecule,product,bond dissociation enthalpy (kJ/mol)
cyano,N#CCNC(=O)NCCl,N#CC[NH] + O=[C]NCCl,401
mercapto,O=C(NCS)NCCl,O=[C]NCCl + [NH]CS,404
cyclopropyl,O=C(NCCl)NCC1CC1,O=[C]NCCl + [NH]CC1CC1,404
vinyl,C=CCNC(=O)NCCl,C=CC[NH] + O=[C]NCCl,404
carboxy,O=C(O)CNC(=O)NCCl,[NH]CC(=O)O + O=[C]NCCl,404
formyl,O=CCNC(=O)NCCl,[NH]CC=O + O=[C]NCCl,408
benzyl,O=C(NCCl)NCCc1ccccc1,O=[C]NCCl + [NH]CCc1ccccc1,412
acetoxy,CC(=O)OCNC(=O)NCCl,CC(=O)OC[NH] + O=[C]NCCl,415

Deprotonation enthalpy:

substituent,molecule,product,deprotonation enthalpy (kJ/mol)
bromo,Brc1cccc2cc(Cc3ccccc3)[nH]c12,Brc1cccc2cc(Cc3ccccc3)[n-]c12,1432
fluoro,Fc1cccc2cc(Cc3ccccc3)[nH]c12,Fc1cccc2cc(Cc3ccccc3)[n-]c12,1437
mercapto,Sc1cccc2cc(Cc3ccccc3)[nH]c12,Sc1cccc2cc(Cc3ccccc3)[n-]c12,1439
amino,Nc1cccc2cc(Cc3ccccc3)[nH]c12,Nc1cccc2cc(Cc3ccccc3)[n-]c12,1441
ethynyl,C#Cc1cccc2cc(Cc3ccccc3)[nH]c12,C#Cc1cccc2cc(Cc3ccccc3)[n-]c12,1442
ethyl,CCc1cccc2cc(Cc3ccccc3)[nH]c12,CCc1cccc2cc(Cc3ccccc3)[n-]c12,1447
H,c1ccc(Cc2cc3ccccc3[nH]2)cc1,c1ccc(Cc2cc3ccccc3[n-]2)cc1,1450
methoxy,COc1cccc2cc(Cc3ccccc3)[nH]c12,COc1cccc2cc(Cc3ccccc3)[n-]c12,1456